Computed geometry and vibrations of C#CN1CC[C@H]2CC[C@H]3CCCC[C@@H]3C[C@H]2C1, C16H25N (gas phase, Å, at the energy minimum):

Frequencies (harmonic, cm-1): 54, 64, 87, 129, 135, 160, 187, 212, 258, 265, 282, 313, 318, 355, 383, 399, 421, 433, 448, 474, 504, 522, 532, 572, 585, 620, 658, 675, 749, 762, 816, 830, 851, 864, 869, 889, 908, 925, 940, 954, 993, 994, 1014, 1034, 1041, 1054, 1086, 1096, 1102, 1117, 1121, 1129, 1144, 1153, 1165, 1176, 1192, 1207, 1230, 1234, 1253, 1266, 1273, 1283, 1288, 1313, 1321, 1328, 1332, 1343, 1350, 1354, 1366, 1368, 1373, 1378, 1382, 1387, 1397, 1403, 1410, 1416, 1418, 1428, 1482, 1488, 1491, 1492, 1493, 1500, 1505, 1506, 1513, 1516, 2185, 2961, 2963, 2982, 2984, 2999, 3012, 3016, 3018, 3021, 3022, 3029, 3033, 3039, 3043, 3051, 3058, 3062, 3063, 3085, 3086, 3089, 3098, 3101, 3105, 3473
Zero-point energy: 1009 kJ/mol
Entropy at 298.15 K (vibrations below 60 cm^-1 counted as 60): 510.7 J/(mol K)
Rotational constants (GHz): 0.972, 0.275, 0.231

42
C16H25N
C -1.8480 -0.2105 -0.6623
C 0.6802 0.5139 0.8318
H -2.1116 1.3083 -2.1488
H -3.2358 -3.1655 1.3216
H -0.5359 2.9133 -1.4132
C -3.0549 -0.9070 -1.3069
H -0.7509 -1.9616 -1.1332
C 1.8402 1.8931 -0.9265
H -2.1934 0.2653 0.2634
H 6.3129 -0.2568 2.1796
C -0.8315 -1.2844 -0.2749
H 3.9976 1.7298 -0.7926
C -1.3978 -2.0882 0.9052
C -0.6913 2.0571 -0.7508
H 0.7259 2.6316 0.7074
H 2.0855 -0.3682 2.2229
H 1.8130 1.1151 -1.6906
C 3.1328 1.7862 -0.1346
C -1.2919 0.9017 -1.5502
C -3.3734 -2.2558 -0.6404
C 0.5825 -0.7769 0.0079
H 1.1243 -1.5688 0.5333
H 2.0122 1.4008 2.2946
H -1.4457 2.3702 -0.0229
C 0.6221 1.8053 -0.0074
H -3.4188 -1.4274 1.3363
H -2.8561 -3.0624 -1.1644
C -2.9237 -2.2510 0.8169
C 4.3117 0.2858 1.2615
H -0.1340 0.5382 1.5638
H -4.4391 -2.4724 -0.7164
C 1.9853 0.5329 1.6203
C 5.3771 0.0143 1.7618
H 1.1173 -0.6452 -0.9313
H -2.8479 -1.0583 -2.3699
N 3.1228 0.5797 0.6970
H 3.2501 2.6749 0.5021
H -3.9200 -0.2426 -1.2482
H -1.1333 -1.5897 1.8422
H -0.9162 -3.0682 0.9278
H 1.8293 2.8525 -1.4476
H -0.5715 0.4909 -2.2642